## Enthalpies of homolysis, computed (gas phase, 298.15 K, some bonds left out, ±0.6 kcal/mol)

### C=CC(N)C(=O)OCc1ccccc1

{"bond": "C-N", "radicals_formed": "C=C[CH]C(=O)OCc1ccccc1 + amino radical, [NH2]", "enthalpy_of_homolysis_kcal_per_mol": 68.0}
{"bond": "C-H", "radicals_formed": "C=C[C](N)C(=O)OCc1ccccc1 + hydrogen atom, [H]", "enthalpy_of_homolysis_kcal_per_mol": 70.6}
{"bond": "C-C", "radicals_formed": "C=C[CH]N + O=[C]OCc1ccccc1", "enthalpy_of_homolysis_kcal_per_mol": 70.9}
{"bond": "C-C", "radicals_formed": "vinyl radical, [CH]=C + N[CH]C(=O)OCc1ccccc1", "enthalpy_of_homolysis_kcal_per_mol": 81.1}
{"bond": "C-H", "radicals_formed": "C=CC(N)C(=O)O[CH]c1ccccc1 + hydrogen atom, [H]", "enthalpy_of_homolysis_kcal_per_mol": 86.7}
{"bond": "C-O", "radicals_formed": "C=CC(N)[C]=O + [O]Cc1ccccc1", "enthalpy_of_homolysis_kcal_per_mol": 99.7}
{"bond": "N-H", "radicals_formed": "C=CC([NH])C(=O)OCc1ccccc1 + hydrogen atom, [H]", "enthalpy_of_homolysis_kcal_per_mol": 102.1}
{"bond": "C-C", "radicals_formed": "[CH2]OC(=O)C(N)C=C + phenyl radical, [c]1ccccc1", "enthalpy_of_homolysis_kcal_per_mol": 102.9}
{"bond": "C-H", "radicals_formed": "C=[C]C(N)C(=O)OCc1ccccc1 + hydrogen atom, [H]", "enthalpy_of_homolysis_kcal_per_mol": 109.9}
{"bond": "C-H", "radicals_formed": "[CH]=CC(N)C(=O)OCc1ccccc1 + hydrogen atom, [H]", "enthalpy_of_homolysis_kcal_per_mol": 112.0}
{"bond": "C-H", "radicals_formed": "C=CC(N)C(=O)OCc1c[c]ccc1 + hydrogen atom, [H]", "enthalpy_of_homolysis_kcal_per_mol": 112.8}
{"bond": "C-H", "radicals_formed": "C=CC(N)C(=O)OCc1cc[c]cc1 + hydrogen atom, [H]", "enthalpy_of_homolysis_kcal_per_mol": 112.8}
{"bond": "C-H", "radicals_formed": "C=CC(N)C(=O)OCc1[c]cccc1 + hydrogen atom, [H]", "enthalpy_of_homolysis_kcal_per_mol": 113.7}

### COC(=O)C1CCCCCC1N(C)C

{"bond": "C-N", "radicals_formed": "COC(=O)C1[CH]CCCCC1 + C[N]C", "enthalpy_of_homolysis_kcal_per_mol": 76.6}
{"bond": "C-N", "radicals_formed": "C[N]C1CCCCCC1C(=O)OC + methyl radical, [CH3]", "enthalpy_of_homolysis_kcal_per_mol": 78.0}
{"bond": "C-O", "radicals_formed": "methyl radical, [CH3] + CN(C)C1CCCCCC1C([O])=O", "enthalpy_of_homolysis_kcal_per_mol": 87.2}
{"bond": "C-H", "radicals_formed": "COC(=O)[C]1CCCCCC1N(C)C + hydrogen atom, [H]", "enthalpy_of_homolysis_kcal_per_mol": 89.1}
{"bond": "C-C", "radicals_formed": "CO[C]=O + CN(C)C1[CH]CCCCC1", "enthalpy_of_homolysis_kcal_per_mol": 90.5}
{"bond": "C-H", "radicals_formed": "COC(=O)C1CCCCC[C]1N(C)C + hydrogen atom, [H]", "enthalpy_of_homolysis_kcal_per_mol": 90.7}
{"bond": "C-H", "radicals_formed": "[CH2]N(C)C1CCCCCC1C(=O)OC + hydrogen atom, [H]", "enthalpy_of_homolysis_kcal_per_mol": 91.7}
{"bond": "C-H", "radicals_formed": "COC(=O)C1CCC[CH]CC1N(C)C + hydrogen atom, [H]", "enthalpy_of_homolysis_kcal_per_mol": 95.9}
{"bond": "C-H", "radicals_formed": "COC(=O)C1CCCC[CH]C1N(C)C + hydrogen atom, [H]", "enthalpy_of_homolysis_kcal_per_mol": 96.1}
{"bond": "C-H", "radicals_formed": "COC(=O)C1C[CH]CCCC1N(C)C + hydrogen atom, [H]", "enthalpy_of_homolysis_kcal_per_mol": 96.3}
{"bond": "C-H", "radicals_formed": "COC(=O)C1[CH]CCCCC1N(C)C + hydrogen atom, [H]", "enthalpy_of_homolysis_kcal_per_mol": 96.3}
{"bond": "C-H", "radicals_formed": "COC(=O)C1CC[CH]CCC1N(C)C + hydrogen atom, [H]", "enthalpy_of_homolysis_kcal_per_mol": 96.4}
{"bond": "C-H", "radicals_formed": "[CH2]OC(=O)C1CCCCCC1N(C)C + hydrogen atom, [H]", "enthalpy_of_homolysis_kcal_per_mol": 99.3}
{"bond": "C-O", "radicals_formed": "methoxy radical, C[O] + CN(C)C1CCCCCC1[C]=O", "enthalpy_of_homolysis_kcal_per_mol": 100.6}

### CC(=O)OC1CCN(S(C)(=O)=O)C(=O)C1

{"bond": "N-S", "radicals_formed": "CC(=O)OC1CC[N]C(=O)C1 + C[S](=O)=O", "enthalpy_of_homolysis_kcal_per_mol": 75.2}
{"bond": "C-S", "radicals_formed": "CC(=O)OC1CCN([S](=O)=O)C(=O)C1 + methyl radical, [CH3]", "enthalpy_of_homolysis_kcal_per_mol": 76.0}
{"bond": "C-O", "radicals_formed": "CC([O])=O + CS(=O)(=O)N1CC[CH]CC1=O", "enthalpy_of_homolysis_kcal_per_mol": 88.8}
{"bond": "C-H", "radicals_formed": "CC(=O)OC1C[CH]N(S(C)(=O)=O)C(=O)C1 + hydrogen atom, [H]", "enthalpy_of_homolysis_kcal_per_mol": 94.5}
{"bond": "C-C", "radicals_formed": "methyl radical, [CH3] + CS(=O)(=O)N1CCC(O[C]=O)CC1=O", "enthalpy_of_homolysis_kcal_per_mol": 94.9}
{"bond": "C-H", "radicals_formed": "CC(=O)OC1[CH]C(=O)N(S(C)(=O)=O)CC1 + hydrogen atom, [H]", "enthalpy_of_homolysis_kcal_per_mol": 95.1}
{"bond": "C-H", "radicals_formed": "[CH2]C(=O)OC1CCN(S(C)(=O)=O)C(=O)C1 + hydrogen atom, [H]", "enthalpy_of_homolysis_kcal_per_mol": 98.5}
{"bond": "C-H", "radicals_formed": "CC(=O)O[C]1CCN(S(C)(=O)=O)C(=O)C1 + hydrogen atom, [H]", "enthalpy_of_homolysis_kcal_per_mol": 99.3}
{"bond": "C-H", "radicals_formed": "CC(=O)OC1[CH]CN(S(C)(=O)=O)C(=O)C1 + hydrogen atom, [H]", "enthalpy_of_homolysis_kcal_per_mol": 100.1}
{"bond": "C-O", "radicals_formed": "acetyl radical, C[C]=O + CS(=O)(=O)N1CCC([O])CC1=O", "enthalpy_of_homolysis_kcal_per_mol": 101.7}
{"bond": "C-H", "radicals_formed": "[CH2]S(=O)(=O)N1CCC(OC(C)=O)CC1=O + hydrogen atom, [H]", "enthalpy_of_homolysis_kcal_per_mol": 104.2}

### CNC(=O)C(N)c1ccc(C#N)cc1

{"bond": "C-C", "radicals_formed": "CN[C]=O + N#Cc1ccc([CH]N)cc1", "enthalpy_of_homolysis_kcal_per_mol": 68.1}
{"bond": "C-N", "radicals_formed": "CNC(=O)[CH]c1ccc(C#N)cc1 + amino radical, [NH2]", "enthalpy_of_homolysis_kcal_per_mol": 72.9}
{"bond": "C-H", "radicals_formed": "CNC(=O)[C](N)c1ccc(C#N)cc1 + hydrogen atom, [H]", "enthalpy_of_homolysis_kcal_per_mol": 76.3}
{"bond": "C-C", "radicals_formed": "CNC(=O)[CH]N + N#Cc1cc[c]cc1", "enthalpy_of_homolysis_kcal_per_mol": 87.0}
{"bond": "C-H", "radicals_formed": "[CH2]NC(=O)C(N)c1ccc(C#N)cc1 + hydrogen atom, [H]", "enthalpy_of_homolysis_kcal_per_mol": 93.6}
{"bond": "C-N", "radicals_formed": "methyl radical, [CH3] + N#Cc1ccc(C(N)C([NH])=O)cc1", "enthalpy_of_homolysis_kcal_per_mol": 98.0}
{"bond": "C-N", "radicals_formed": "C[NH] + N#Cc1ccc(C(N)[C]=O)cc1", "enthalpy_of_homolysis_kcal_per_mol": 99.7}
{"bond": "N-H", "radicals_formed": "CNC(=O)C([NH])c1ccc(C#N)cc1 + hydrogen atom, [H]", "enthalpy_of_homolysis_kcal_per_mol": 101.6}
{"bond": "N-H", "radicals_formed": "C[N]C(=O)C(N)c1ccc(C#N)cc1 + hydrogen atom, [H]", "enthalpy_of_homolysis_kcal_per_mol": 109.8}
{"bond": "C-H", "radicals_formed": "CNC(=O)C(N)c1[c]cc(C#N)cc1 + hydrogen atom, [H]", "enthalpy_of_homolysis_kcal_per_mol": 112.9}
{"bond": "C-H", "radicals_formed": "CNC(=O)C(N)c1c[c]c(C#N)cc1 + hydrogen atom, [H]", "enthalpy_of_homolysis_kcal_per_mol": 114.3}
{"bond": "C-C", "radicals_formed": "CNC(=O)C(N)c1cc[c]cc1 + [C]#N", "enthalpy_of_homolysis_kcal_per_mol": 134.2}

### C=CCOC(C=C)c1ccncc1

{"bond": "C-O", "radicals_formed": "C=CC[O] + C=C[CH]c1ccncc1", "enthalpy_of_homolysis_kcal_per_mol": 65.1}
{"bond": "C-O", "radicals_formed": "allyl radical, [CH2]C=C + C=CC([O])c1ccncc1", "enthalpy_of_homolysis_kcal_per_mol": 72.4}
{"bond": "C-H", "radicals_formed": "C=CCO[C](C=C)c1ccncc1 + hydrogen atom, [H]", "enthalpy_of_homolysis_kcal_per_mol": 79.9}
{"bond": "C-H", "radicals_formed": "C=C[CH]OC(C=C)c1ccncc1 + hydrogen atom, [H]", "enthalpy_of_homolysis_kcal_per_mol": 81.1}
{"bond": "C-C", "radicals_formed": "C=C[CH]OCC=C + [c]1ccncc1", "enthalpy_of_homolysis_kcal_per_mol": 84.0}
{"bond": "C-C", "radicals_formed": "C=CCO[CH]c1ccncc1 + vinyl radical, [CH]=C", "enthalpy_of_homolysis_kcal_per_mol": 84.3}
{"bond": "C-C", "radicals_formed": "vinyl radical, [CH]=C + [CH2]OC(C=C)c1ccncc1", "enthalpy_of_homolysis_kcal_per_mol": 97.5}
{"bond": "C-H", "radicals_formed": "C=CCOC(C=C)c1c[c]ncc1 + hydrogen atom, [H]", "enthalpy_of_homolysis_kcal_per_mol": 107.1}
{"bond": "C-H", "radicals_formed": "C=[C]COC(C=C)c1ccncc1 + hydrogen atom, [H]", "enthalpy_of_homolysis_kcal_per_mol": 108.9}
{"bond": "C-H", "radicals_formed": "C=[C]C(OCC=C)c1ccncc1 + hydrogen atom, [H]", "enthalpy_of_homolysis_kcal_per_mol": 109.9}
{"bond": "C-H", "radicals_formed": "[CH]=CCOC(C=C)c1ccncc1 + hydrogen atom, [H]", "enthalpy_of_homolysis_kcal_per_mol": 111.2}
{"bond": "C-H", "radicals_formed": "[CH]=CC(OCC=C)c1ccncc1 + hydrogen atom, [H]", "enthalpy_of_homolysis_kcal_per_mol": 111.3}
{"bond": "C-H", "radicals_formed": "C=CCOC(C=C)c1[c]cncc1 + hydrogen atom, [H]", "enthalpy_of_homolysis_kcal_per_mol": 113.1}

### CSN1CC1C1CC1

{"bond": "N-S", "radicals_formed": "C[S] + C1CC1C1C[N]1", "enthalpy_of_homolysis_kcal_per_mol": 59.3}
{"bond": "C-S", "radicals_formed": "methyl radical, [CH3] + [S]N1CC1C1CC1", "enthalpy_of_homolysis_kcal_per_mol": 65.3}
{"bond": "C-H", "radicals_formed": "[CH2]SN1CC1C1CC1 + hydrogen atom, [H]", "enthalpy_of_homolysis_kcal_per_mol": 93.4}
{"bond": "C-H", "radicals_formed": "CSN1C[C]1C1CC1 + hydrogen atom, [H]", "enthalpy_of_homolysis_kcal_per_mol": 101.2}
{"bond": "C-H", "radicals_formed": "CSN1[CH]C1C1CC1 + hydrogen atom, [H]", "enthalpy_of_homolysis_kcal_per_mol": 103.5}
{"bond": "C-C", "radicals_formed": "CSN1[CH]C1 + [CH]1CC1", "enthalpy_of_homolysis_kcal_per_mol": 104.6}
{"bond": "C-H", "radicals_formed": "CSN1CC1[C]1CC1 + hydrogen atom, [H]", "enthalpy_of_homolysis_kcal_per_mol": 105.3}
{"bond": "C-H", "radicals_formed": "CSN1CC1C1[CH]C1 + hydrogen atom, [H]", "enthalpy_of_homolysis_kcal_per_mol": 108.9}

### OCCC1C=COC=C1

{"bond": "C-C", "radicals_formed": "[CH2]CO + [CH]1C=COC=C1", "enthalpy_of_homolysis_kcal_per_mol": 64.3}
{"bond": "C-H", "radicals_formed": "OCC[C]1C=COC=C1 + hydrogen atom, [H]", "enthalpy_of_homolysis_kcal_per_mol": 73.2}
{"bond": "C-C", "radicals_formed": "[CH2]O + [CH2]C1C=COC=C1", "enthalpy_of_homolysis_kcal_per_mol": 87.4}
{"bond": "C-O", "radicals_formed": "hydroxyl radical, [OH] + [CH2]CC1C=COC=C1", "enthalpy_of_homolysis_kcal_per_mol": 94.2}
{"bond": "C-H", "radicals_formed": "O[CH]CC1C=COC=C1 + hydrogen atom, [H]", "enthalpy_of_homolysis_kcal_per_mol": 94.6}
{"bond": "C-H", "radicals_formed": "OC[CH]C1C=COC=C1 + hydrogen atom, [H]", "enthalpy_of_homolysis_kcal_per_mol": 99.9}
{"bond": "O-H", "radicals_formed": "[O]CCC1C=COC=C1 + hydrogen atom, [H]", "enthalpy_of_homolysis_kcal_per_mol": 105.3}
{"bond": "C-H", "radicals_formed": "OCCC1[C]=COC=C1 + hydrogen atom, [H]", "enthalpy_of_homolysis_kcal_per_mol": 113.0}
{"bond": "C-H", "radicals_formed": "OCCC1C=[C]OC=C1 + hydrogen atom, [H]", "enthalpy_of_homolysis_kcal_per_mol": 113.5}

### OCCc1cccc2[nH]ncc12

{"bond": "C-C", "radicals_formed": "[CH2]O + [CH2]c1cccc2[nH]ncc12", "enthalpy_of_homolysis_kcal_per_mol": 74.2}
{"bond": "C-H", "radicals_formed": "OC[CH]c1cccc2[nH]ncc12 + hydrogen atom, [H]", "enthalpy_of_homolysis_kcal_per_mol": 89.1}
{"bond": "C-H", "radicals_formed": "O[CH]Cc1cccc2[nH]ncc12 + hydrogen atom, [H]", "enthalpy_of_homolysis_kcal_per_mol": 95.3}
{"bond": "C-O", "radicals_formed": "hydroxyl radical, [OH] + [CH2]Cc1cccc2[nH]ncc12", "enthalpy_of_homolysis_kcal_per_mol": 95.5}
{"bond": "N-H", "radicals_formed": "OCCc1cccc2c1C=N[N]2 + hydrogen atom, [H]", "enthalpy_of_homolysis_kcal_per_mol": 98.9}
{"bond": "C-C", "radicals_formed": "[CH2]CO + [c]1cccc2[nH]ncc12", "enthalpy_of_homolysis_kcal_per_mol": 105.5}
{"bond": "O-H", "radicals_formed": "[O]CCc1cccc2[nH]ncc12 + hydrogen atom, [H]", "enthalpy_of_homolysis_kcal_per_mol": 106.0}
{"bond": "C-H", "radicals_formed": "OCCc1c[c]cc2[nH]ncc12 + hydrogen atom, [H]", "enthalpy_of_homolysis_kcal_per_mol": 112.9}
{"bond": "C-H", "radicals_formed": "OCCc1[c]ccc2[nH]ncc12 + hydrogen atom, [H]", "enthalpy_of_homolysis_kcal_per_mol": 113.5}
{"bond": "C-H", "radicals_formed": "OCCc1cc[c]c2[nH]ncc12 + hydrogen atom, [H]", "enthalpy_of_homolysis_kcal_per_mol": 114.2}
{"bond": "C-H", "radicals_formed": "OCCc1cccc2[nH]n[c]c12 + hydrogen atom, [H]", "enthalpy_of_homolysis_kcal_per_mol": 116.9}